Bond lengths and angles (calculated, isolated molecules, atoms numbered as in the SMILES, hydrogens last):

**N#CCNC(=O)C(N)N**

bond: length (Å)
N1#C2: 1.156
C2-C3: 1.471
C3-N4: 1.438
N4-C5: 1.351
C5=O6: 1.219
C5-C7: 1.531
C7-N8: 1.454
C7-N9: 1.449

angle: value (degrees)
N1-C2-C3: 178.8
C2-C3-N4: 112.1
C3-N4-C5: 121.1
N4-C5-O6: 124.1
N4-C5-C7: 114.4
O6-C5-C7: 121.5
C5-C7-N8: 111.1
C5-C7-N9: 107.2
N8-C7-N9: 113.3

**N#CCNC(=O)[C@H](N)c1ccc(Cl)cc1**

bond: length (Å)
N1#C2: 1.156
C2-C3: 1.470
C3-N4: 1.439
N4-C5: 1.356
C5=O6: 1.216
C5-C7: 1.531
C7-N8: 1.460
C7-C9: 1.513
C9:C10: 1.394
C10:C11: 1.388
C11:C12: 1.389
C12-Cl13: 1.731
C12:C14: 1.387
C14:C15: 1.391
C15:C9: 1.393

angle: value (degrees)
N1-C2-C3: 178.4
C2-C3-N4: 111.8
C3-N4-C5: 121.0
N4-C5-O6: 124.2
N4-C5-C7: 114.3
O6-C5-C7: 121.5
C5-C7-N8: 110.7
C5-C7-C9: 107.9
N8-C7-C9: 111.3
C7-C9-C10: 119.1
C7-C9-C15: 121.7
C10-C9-C15: 119.2
C9-C10-C11: 120.8
C10-C11-C12: 119.1

**N#CCNC(=O)[C@H](N)c1ccccc1**

bond: length (Å)
N1#C2: 1.156
C2-C3: 1.471
C3-N4: 1.438
N4-C5: 1.356
C5=O6: 1.216
C5-C7: 1.531
C7-N8: 1.461
C7-C9: 1.514
C9:C10: 1.394
C10:C11: 1.389
C11:C12: 1.391
C12:C13: 1.389
C13:C14: 1.392
C14:C9: 1.393

angle: value (degrees)
N1-C2-C3: 178.7
C2-C3-N4: 112.0
C3-N4-C5: 121.0
N4-C5-O6: 124.1
N4-C5-C7: 114.2
O6-C5-C7: 121.7
C5-C7-N8: 110.6
C5-C7-C9: 107.8
N8-C7-C9: 111.3
C7-C9-C10: 119.2
C7-C9-C14: 121.5
C10-C9-C14: 119.3
C9-C10-C11: 120.4
C10-C11-C12: 120.1

**N#Cc1ccc([C@H](N)C(=O)NCC(=O)O)cc1**

bond: length (Å)
N1#C2: 1.158
C2-C3: 1.435
C3:C4: 1.394
C4:C5: 1.388
C5:C6: 1.393
C6-C7: 1.512
C7-N8: 1.459
C7-C9: 1.532
C9=O10: 1.216
C9-N11: 1.356
N11-C12: 1.432
C12-C13: 1.515
C13=O14: 1.201
C13-O15: 1.343
C6:C16: 1.396
C16:C17: 1.385
C17:C3: 1.397

angle: value (degrees)
N1-C2-C3: 179.9
C2-C3-C4: 119.9
C2-C3-C17: 120.0
C4-C3-C17: 120.1
C3-C4-C5: 119.8
C4-C5-C6: 120.4
C5-C6-C7: 121.6
C5-C6-C16: 119.5
C7-C6-C16: 118.9
C6-C7-N8: 111.6
C6-C7-C9: 108.1
N8-C7-C9: 110.3
C7-C9-O10: 121.4
C7-C9-N11: 114.5

**N#Cc1ccc([C@H](N)C(=O)NCCl)cc1**

bond: length (Å)
N1#C2: 1.158
C2-C3: 1.434
C3:C4: 1.397
C4:C5: 1.385
C5:C6: 1.396
C6-C7: 1.513
C7-N8: 1.459
C7-C9: 1.532
C9=O10: 1.213
C9-N11: 1.362
N11-C12: 1.415
C12-Cl13: 1.806
C6:C14: 1.393
C14:C15: 1.389
C15:C3: 1.394

angle: value (degrees)
N1-C2-C3: 179.9
C2-C3-C4: 120.0
C2-C3-C15: 119.9
C4-C3-C15: 120.1
C3-C4-C5: 119.7
C4-C5-C6: 120.5
C5-C6-C7: 118.9
C5-C6-C14: 119.5
C7-C6-C14: 121.6
C6-C7-N8: 111.5
C6-C7-C9: 107.6
N8-C7-C9: 110.7
C7-C9-O10: 121.4
C7-C9-N11: 114.4

**NC(=O)[C@H](N)C(=O)NCC(=O)O**

bond: length (Å)
N1-C2: 1.346
C2=O3: 1.217
C2-C4: 1.540
C4-N5: 1.449
C4-C6: 1.529
C6=O7: 1.226
C6-N8: 1.342
N8-C9: 1.430
C9-C10: 1.515
C10=O11: 1.199
C10-O12: 1.346

angle: value (degrees)
N1-C2-O3: 124.5
N1-C2-C4: 115.0
O3-C2-C4: 120.4
C2-C4-N5: 109.9
C2-C4-C6: 110.5
N5-C4-C6: 112.8
C4-C6-O7: 121.5
C4-C6-N8: 114.5
O7-C6-N8: 123.9
C6-N8-C9: 120.3
N8-C9-C10: 112.1
C9-C10-O11: 125.7
C9-C10-O12: 110.4
O11-C10-O12: 123.8